Electron affinities of radicals, computed (isolated molecules, 298.15 K, machine-learned potential, ±0.03 eV)

radical,anion,electron affinity (eV)
CCc1ccc2c(c1)[N]C=C2C(C)(C)C,CCc1ccc2c(C(C)(C)C)c[n-]c2c1,2.342